# Bonds broken and formed (computed, isolated molecules, 298.15 K, bond dissociation enthalpies in kJ/mol, from a machine-learned potential, ±2 kJ/mol)

CC(=O)c1cncs1 + S -> Sc1cncs1 + CC=O
Broken: C-C in CC(=O)c1cncs1 435.8, S-H in S 380.5
Formed: C-S in Sc1cncs1 386.1, C-H in CC=O 372.9
ΔH = 816.3 - 759.0 = 57.3 kJ/mol

CC(C)(C)c1nc(N)cs1 + Br -> CBr + CC(C)c1nc(N)cs1
Broken: C-C in CC(C)(C)c1nc(N)cs1 301.6, Br-H in Br 364.7
Formed: C-Br in CBr 293.5, C-H in CC(C)c1nc(N)cs1 341.1
ΔH = 666.3 - 634.6 = 31.7 kJ/mol